Bond dissociation enthalpy by substituent (calculated, isolated molecules, 298.15 K, machine-learned potential, ±0.02 eV)

{"substituent": "vinyl", "molecule": "C=Cc1cccc(CCO)c1", "product": "C=Cc1c[c]cc(CCO)c1 + [H]", "bond_dissociation_enthalpy_ev": 4.884}
{"substituent": "methoxymethyl", "molecule": "COCc1cccc(CCO)c1", "product": "COCc1c[c]cc(CCO)c1 + [H]", "bond_dissociation_enthalpy_ev": 4.882}
{"substituent": "4-aminophenyl", "molecule": "Nc1ccc(-c2cccc(CCO)c2)cc1", "product": "Nc1ccc(-c2c[c]cc(CCO)c2)cc1 + [H]", "bond_dissociation_enthalpy_ev": 4.876}
{"substituent": "cyanomethyl", "molecule": "N#CCc1cccc(CCO)c1", "product": "N#CCc1c[c]cc(CCO)c1 + [H]", "bond_dissociation_enthalpy_ev": 4.897}
{"substituent": "formyl", "molecule": "O=Cc1cccc(CCO)c1", "product": "O=Cc1c[c]cc(CCO)c1 + [H]", "bond_dissociation_enthalpy_ev": 4.898}
{"substituent": "carbamoyl", "molecule": "NC(=O)c1cccc(CCO)c1", "product": "NC(=O)c1c[c]cc(CCO)c1 + [H]", "bond_dissociation_enthalpy_ev": 4.893}
{"substituent": "acetoxy", "molecule": "CC(=O)Oc1cccc(CCO)c1", "product": "CC(=O)Oc1c[c]cc(CCO)c1 + [H]", "bond_dissociation_enthalpy_ev": 4.894}
{"substituent": "cyclopropyl", "molecule": "OCCc1cccc(C2CC2)c1", "product": "OCCc1c[c]cc(C2CC2)c1 + [H]", "bond_dissociation_enthalpy_ev": 4.876}

{"substituent": "nitro", "molecule": "CCc1c[nH]c2cc([N+](=O)[O-])ccc12", "product": "CCc1[c][nH]c2cc([N+](=O)[O-])ccc12 + [H]", "bond_dissociation_enthalpy_ev": 5.171}
{"substituent": "vinyl", "molecule": "C=Cc1ccc2c(CC)c[nH]c2c1", "product": "C=Cc1ccc2c(CC)[c][nH]c2c1 + [H]", "bond_dissociation_enthalpy_ev": 5.153}
{"substituent": "aminomethyl", "molecule": "CCc1c[nH]c2cc(CN)ccc12", "product": "CCc1[c][nH]c2cc(CN)ccc12 + [H]", "bond_dissociation_enthalpy_ev": 5.154}
{"substituent": "amino", "molecule": "CCc1c[nH]c2cc(N)ccc12", "product": "CCc1[c][nH]c2cc(N)ccc12 + [H]", "bond_dissociation_enthalpy_ev": 5.160}
{"substituent": "chloro", "molecule": "CCc1c[nH]c2cc(Cl)ccc12", "product": "CCc1[c][nH]c2cc(Cl)ccc12 + [H]", "bond_dissociation_enthalpy_ev": 5.172}
{"substituent": "ethyl", "molecule": "CCc1ccc2c(CC)c[nH]c2c1", "product": "CCc1ccc2c(CC)[c][nH]c2c1 + [H]", "bond_dissociation_enthalpy_ev": 5.158}
{"substituent": "hydroxy", "molecule": "CCc1c[nH]c2cc(O)ccc12", "product": "CCc1[c][nH]c2cc(O)ccc12 + [H]", "bond_dissociation_enthalpy_ev": 5.164}
{"substituent": "fluoro", "molecule": "CCc1c[nH]c2cc(F)ccc12", "product": "CCc1[c][nH]c2cc(F)ccc12 + [H]", "bond_dissociation_enthalpy_ev": 5.174}

{"substituent": "mercapto", "molecule": "OCN1CCC(S)C1", "product": "OCN1CC[C](S)C1 + [H]", "bond_dissociation_enthalpy_ev": 3.995}
{"substituent": "fluoro", "molecule": "OCN1CCC(F)C1", "product": "OCN1CC[C](F)C1 + [H]", "bond_dissociation_enthalpy_ev": 4.336}
{"substituent": "methoxy", "molecule": "COC1CCN(CO)C1", "product": "CO[C]1CCN(CO)C1 + [H]", "bond_dissociation_enthalpy_ev": 4.132}
{"substituent": "acetamido", "molecule": "CC(=O)NC1CCN(CO)C1", "product": "CC(=O)N[C]1CCN(CO)C1 + [H]", "bond_dissociation_enthalpy_ev": 4.112}
{"substituent": "methylsulfonyl", "molecule": "CS(=O)(=O)C1CCN(CO)C1", "product": "CS(=O)(=O)[C]1CCN(CO)C1 + [H]", "bond_dissociation_enthalpy_ev": 4.241}
{"substituent": "methylthio", "molecule": "CSC1CCN(CO)C1", "product": "CS[C]1CCN(CO)C1 + [H]", "bond_dissociation_enthalpy_ev": 3.963}
{"substituent": "bromo", "molecule": "OCN1CCC(Br)C1", "product": "OCN1CC[C](Br)C1 + [H]", "bond_dissociation_enthalpy_ev": 4.187}
{"substituent": "nitro", "molecule": "O=[N+]([O-])C1CCN(CO)C1", "product": "O=[N+]([O-])[C]1CCN(CO)C1 + [H]", "bond_dissociation_enthalpy_ev": 4.045}